Conformers of c1ccc(-c2c[nH]c3cc(C4CC4)ccc23)cc1, computed (isolated molecules, atoms numbered as in the SMILES, hydrogens last, machine-learned potential, ±0.4 kJ/mol):

conformer  shape                                  ΔE (kJ/mol)
1          C3-C4-C5-C6 141°; C9-C10-C11-C12 142°  0.00
2          C3-C4-C5-C6 142°; C9-C10-C11-C12 34°   0.98